Distorted molecules: computed positions (Å), relaxed positions (Å), forces (eV/Å, ±0.009) and work on the way back, half of force times distance (eV); atoms in the order of the SMILES, hydrogens last

## CO[P@](C)(=O)OCCC(C)=O

24
positions, relaxed positions, forces, work
C 0.277 -0.123 3.329 0.325 -0.041 3.413 7.427 12.329 4.308 0.865
O 1.294 0.220 2.287 1.312 0.173 2.398 2.496 -1.962 9.897 0.618
P 0.758 0.389 1.002 0.835 0.278 0.898 3.293 -3.411 -12.653 0.974
C 2.344 0.979 0.019 2.317 0.784 0.059 -9.297 -10.470 -5.375 1.039
O -0.372 1.141 0.660 -0.343 1.120 0.670 -4.341 2.587 -0.069 -0.090
O 0.616 -1.271 0.508 0.601 -1.256 0.556 -0.335 1.889 3.638 0.104
C 0.081 -1.792 -0.651 0.126 -1.733 -0.714 2.599 4.610 -4.775 0.345
C -1.228 -0.924 -1.229 -1.133 -1.045 -1.200 4.129 -4.123 -4.591 0.379
C -1.036 0.426 -2.027 -0.869 0.255 -1.940 19.131 -13.378 -0.588 2.716
C -1.975 1.181 -1.891 -2.011 1.223 -2.010 -13.792 11.743 -3.697 0.715
O 0.249 0.501 -2.545 0.202 0.463 -2.472 -6.839 0.831 1.769 0.209
H 0.854 0.118 4.468 0.833 0.068 4.365 -1.803 -0.979 -3.605 0.229
H -0.040 -0.952 3.248 -0.086 -1.044 3.328 -3.920 -11.124 -1.187 0.554
H -0.384 0.663 3.129 -0.470 0.696 3.324 -1.694 0.626 0.598 0.141
H 2.993 0.385 0.333 3.147 0.134 0.328 5.896 -4.984 3.107 1.072
H 2.245 0.652 -1.019 2.134 0.739 -1.013 -0.481 1.265 -0.038 0.082
H 2.476 1.782 0.325 2.544 1.810 0.338 2.242 13.524 3.697 0.290
H -0.084 -2.832 -0.705 -0.056 -2.791 -0.552 -0.516 -1.103 0.969 0.044
H 1.071 -1.605 -1.337 0.916 -1.617 -1.456 -2.770 -0.760 0.271 0.203
H -1.638 -0.769 -0.362 -1.829 -0.876 -0.381 -3.334 1.202 4.520 0.211
H -1.750 -1.784 -1.809 -1.629 -1.706 -1.918 0.280 1.915 0.626 0.058
H -2.110 1.830 -0.997 -2.133 1.649 -1.016 -0.093 -1.242 -0.222 0.116
H -1.792 2.013 -2.761 -1.795 2.008 -2.728 -0.874 -1.387 1.734 0.033
H -3.018 0.476 -2.307 -2.934 0.709 -2.277 2.596 2.399 1.665 0.413

Sum of the work: 11.319 eV. Energy above the relaxed shape: 10.821 eV

## FC(F)(F)N1CCCO1

15
positions, relaxed positions, forces, work
F 1.798 0.885 2.113 1.718 0.925 2.038 -2.292 0.199 -0.201 0.103
C 0.561 0.405 1.679 0.574 0.388 1.657 1.632 1.985 0.255 -0.009
F -0.426 0.553 2.572 -0.324 0.538 2.627 0.933 0.300 0.135 0.049
F 0.800 -0.859 1.565 0.789 -0.940 1.526 -0.141 -2.327 -0.431 0.103
N 0.136 1.088 0.489 0.088 1.031 0.485 -2.049 -1.333 0.832 0.086
C -1.151 0.389 -0.002 -1.132 0.441 -0.069 6.228 4.103 -8.806 0.461
C -0.619 -0.768 -0.982 -0.660 -0.697 -0.983 -1.610 2.992 -1.093 0.140
C 0.848 -0.361 -1.210 0.800 -0.331 -1.256 -4.025 3.635 -2.732 0.214
O 1.026 0.932 -0.543 1.052 0.903 -0.542 1.135 -0.910 -0.610 0.028
H -1.722 0.095 0.668 -1.787 0.120 0.735 -5.083 -2.426 6.247 0.344
H -1.598 1.191 -0.697 -1.626 1.223 -0.638 0.314 -1.253 1.402 0.017
H -1.299 -0.768 -1.932 -1.248 -0.733 -1.896 1.494 0.028 1.646 0.068
H -0.748 -1.672 -0.496 -0.732 -1.658 -0.485 0.080 -1.926 0.804 -0.008
H 1.007 -0.133 -2.282 1.004 -0.108 -2.299 0.036 0.003 0.630 -0.005
H 1.429 -1.118 -0.977 1.485 -1.101 -0.904 3.347 -3.072 1.923 0.138

Sum of the work: 1.728 eV. Energy above the relaxed shape: 1.626 eV